Bond dissociation enthalpy by substituent (computed, gas phase, 298.15 K, ±0.03 eV)

substituent: molecule, product, bond dissociation enthalpy (eV)
- propynyl: C=CC(NC(C)=O)OC(=O)CC#CC, C=CC(NC(C)=O)O[C]=O + [CH2]C#CC, 3.416
- H: C=CC(NC(C)=O)OC(C)=O, C=CC(NC(C)=O)O[C]=O + [CH3], 4.075
- trifluoromethoxy: C=CC(NC(C)=O)OC(=O)COC(F)(F)F, C=CC(NC(C)=O)O[C]=O + [CH2]OC(F)(F)F, 3.860
- carboxy: C=CC(NC(C)=O)OC(=O)CC(=O)O, C=CC(NC(C)=O)O[C]=O + [CH2]C(=O)O, 3.748
- 4-methylphenyl: C=CC(NC(C)=O)OC(=O)Cc1ccc(C)cc1, C=CC(NC(C)=O)O[C]=O + [CH2]c1ccc(C)cc1, 3.505
- 2-furyl: C=CC(NC(C)=O)OC(=O)Cc1ccco1, C=CC(NC(C)=O)O[C]=O + [CH2]c1ccco1, 3.289